Tautomeric equilibria (calculated, gas phase, 298.15 K, ±0.4 kcal/mol)

tautomer A: tautomer B, ΔH (A to B) (kcal/mol), ΔG (A to B) (kcal/mol), B at equilibrium (%)
- CCCC(C)=C(N)O: CCCC(C)C(N)=O, -24.5, -24.4, >99
- CCCC(C)C(=N)O: CCCC(C)C(N)=O, -11.5, -12.3, >99